**Reaction energies, calculated (gas phase, 298.15 K, from a machine-learned potential, ±2 kJ/mol)**

reaction,type,heat of reaction (kJ/mol),ΔG (kJ/mol)
CN(CCF)N=O + ClCl → O=NN(CCl)CCF + Cl,chlorination of a saturated carbon,-113,-111
CN(CCF)N=O + ClCl → CN(N=O)C(Cl)CF + Cl,chlorination of a saturated carbon,-118,-118
CN(CCO)N=O + ClCl → CN(CC(O)Cl)N=O + Cl,chlorination of a saturated carbon,-137,-135
CN(CCO)N=O + ClCl → CN(N=O)C(Cl)CO + Cl,chlorination of a saturated carbon,-117,-117
CN(CCc1ccccc1)N=O + ClCl → CN(N=O)C(Cl)Cc1ccccc1 + Cl,chlorination of a saturated carbon,-127,-125
CN(CCc1ccccc1)N=O + O[N+](=O)[O-] → CN(CCc1ccccc1[N+](=O)[O-])N=O + O,nitration of the aromatic ring with nitric acid,-117,-111